Bond strengths (computed, gas phase, 298.15 K, some bonds left out, ±0.6 kcal/mol):

**CCCC=CC(=O)Cc1ccccc1**

bond  radicals formed                                   bond dissociation enthalpy (kcal/mol)
C-C   methyl radical ([CH3]) + [CH2]CC=CC(=O)Cc1ccccc1  90.7
C-C   ethyl radical ([CH2]C) + [CH2]C=CC(=O)Cc1ccccc1   72.3
C-C   [CH2]CC + [CH]=CC(=O)Cc1ccccc1                    102.5
C-C   [CH]=CCCC + O=[C]Cc1ccccc1                        98.1
C-C   CCCC=C[C]=O + benzyl radical ([CH2]c1ccccc1)      71.5
C-C   [CH2]C(=O)C=CCCC + phenyl radical ([c]1ccccc1)    97.4
C-H   [CH2]CCC=CC(=O)Cc1ccccc1 + hydrogen atom ([H])    101.7
C-H   C[CH]CC=CC(=O)Cc1ccccc1 + hydrogen atom ([H])     98.9
C-H   CC[CH]C=CC(=O)Cc1ccccc1 + hydrogen atom ([H])     83.1
C-H   CCC[C]=CC(=O)Cc1ccccc1 + hydrogen atom ([H])      106.3
C-H   CCCC=[C]C(=O)Cc1ccccc1 + hydrogen atom ([H])      108.8
C-H   CCCC=CC(=O)[CH]c1ccccc1 + hydrogen atom ([H])     84.1
C-H   CCCC=CC(=O)Cc1[c]cccc1 + hydrogen atom ([H])      112.4
C-H   CCCC=CC(=O)Cc1c[c]ccc1 + hydrogen atom ([H])      112.6
C-H   CCCC=CC(=O)Cc1cc[c]cc1 + hydrogen atom ([H])      113.0

**CC(=O)OCNc1cccc(C(C)C)c1**

bond  radicals formed                                     bond dissociation enthalpy (kcal/mol)
C-C   methyl radical ([CH3]) + CC(C)c1cccc(NCO[C]=O)c1    93.7
C-O   acetyl radical (C[C]=O) + CC(C)c1cccc(NC[O])c1      102.0
C-O   CC([O])=O + [CH2]Nc1cccc(C(C)C)c1                   85.5
C-N   [CH2]OC(C)=O + CC(C)c1cccc([NH])c1                  78.0
C-N   CC(=O)OC[NH] + CC(C)c1c[c]ccc1                      104.2
C-C   CC(=O)OCNc1c[c]ccc1 + isopropyl radical (C[CH]C)    100.7
C-C   C[CH]c1cccc(NCOC(C)=O)c1 + methyl radical ([CH3])   76.5
C-H   [CH2]C(=O)OCNc1cccc(C(C)C)c1 + hydrogen atom ([H])  98.7
C-H   CC(=O)O[CH]Nc1cccc(C(C)C)c1 + hydrogen atom ([H])   97.5
N-H   CC(=O)OC[N]c1cccc(C(C)C)c1 + hydrogen atom ([H])    92.6
C-H   CC(=O)OCNc1[c]ccc(C(C)C)c1 + hydrogen atom ([H])    112.9
C-H   CC(=O)OCNc1c[c]cc(C(C)C)c1 + hydrogen atom ([H])    112.4
C-H   CC(=O)OCNc1cc[c]c(C(C)C)c1 + hydrogen atom ([H])    113.1
C-H   C[C](C)c1cccc(NCOC(C)=O)c1 + hydrogen atom ([H])    87.2
C-H   [CH2]C(C)c1cccc(NCOC(C)=O)c1 + hydrogen atom ([H])  101.6
C-H   CC(=O)OCNc1[c]c(C(C)C)ccc1 + hydrogen atom ([H])    111.9

**CC(=O)OOCC1CO1**

bond  radicals formed                           bond dissociation enthalpy (kcal/mol)
C-O   acetyl radical (C[C]=O) + [O]OCC1CO1      79.4
O-O   CC([O])=O + [O]CC1CO1                     37.7
C-O   CC(=O)O[O] + [CH2]C1CO1                   73.9
C-H   [CH2]C(=O)OOCC1CO1 + hydrogen atom ([H])  99.5
C-H   CC(=O)OOC[C]1CO1 + hydrogen atom ([H])    104.9
C-H   CC(=O)OOCC1[CH]O1 + hydrogen atom ([H])   104.1

**CC(=O)c1cc(C(F)(F)F)ccn1**

bond  radicals formed                                     bond dissociation enthalpy (kcal/mol)
C-C   methyl radical ([CH3]) + O=[C]c1cc(C(F)(F)F)ccn1    89.3
C-C   acetyl radical (C[C]=O) + FC(F)(F)c1c[c]ncc1        94.0
C-C   CC(=O)c1c[c]ccn1 + F[C](F)F                         107.7
C-F   CC(=O)c1cc([C](F)F)ccn1 + fluorine atom ([F])       117.8
C-H   [CH2]C(=O)c1cc(C(F)(F)F)ccn1 + hydrogen atom ([H])  95.6
C-H   CC(=O)c1[c]c(C(F)(F)F)ccn1 + hydrogen atom ([H])    116.6
C-H   CC(=O)c1cc(C(F)(F)F)[c]cn1 + hydrogen atom ([H])    115.2
C-H   CC(=O)c1cc(C(F)(F)F)c[c]n1 + hydrogen atom ([H])    108.5

**CCOC(NN)Oc1c(C(=O)O)nsc1Br**

bond  radicals formed                                         bond dissociation enthalpy (kcal/mol)
C-C   methyl radical ([CH3]) + [CH2]OC(NN)Oc1c(C(=O)O)nsc1Br  88.1
C-O   ethyl radical ([CH2]C) + NNC([O])Oc1c(C(=O)O)nsc1Br     85.6
C-O   CC[O] + NN[CH]Oc1c(C(=O)O)nsc1Br                        90.6
C-N   CCO[CH]Oc1c(C(=O)O)nsc1Br + [NH]N                       73.6
N-N   CCOC([NH])Oc1c(C(=O)O)nsc1Br + amino radical ([NH2])    68.7
C-O   CCO[CH]NN + [O]c1c(C(=O)O)nsc1Br                        68.5
C-C   CCOC(NN)Oc1[c]nsc1Br + O=[C]O                           101.5
C-O   CCOC(NN)Oc1c([C]=O)nsc1Br + hydroxyl radical ([OH])     108.9
C-Br  CCOC(NN)Oc1[c]snc1C(=O)O + bromine atom ([Br])          80.4
C-H   [CH2]COC(NN)Oc1c(C(=O)O)nsc1Br + hydrogen atom ([H])    100.6
C-H   C[CH]OC(NN)Oc1c(C(=O)O)nsc1Br + hydrogen atom ([H])     95.4
C-H   CCO[C](NN)Oc1c(C(=O)O)nsc1Br + hydrogen atom ([H])      96.8
N-H   CCOC([N]N)Oc1c(C(=O)O)nsc1Br + hydrogen atom ([H])      79.5
N-H   CCOC(N[NH])Oc1c(C(=O)O)nsc1Br + hydrogen atom ([H])     83.4
O-H   CCOC(NN)Oc1c(C([O])=O)nsc1Br + hydrogen atom ([H])      110.3

**NC(=O)c1c[nH]c(Cc2ccccc2)n1**

bond  radicals formed                                        bond dissociation enthalpy (kcal/mol)
C-N   amino radical ([NH2]) + O=[C]c1c[nH]c(Cc2ccccc2)n1     102.9
C-C   N[C]=O + [c]1c[nH]c(Cc2ccccc2)n1                       110.8
C-C   NC(=O)c1c[nH][c]n1 + benzyl radical ([CH2]c1ccccc1)    98.7
C-C   [CH2]c1nc(C(N)=O)c[nH]1 + phenyl radical ([c]1ccccc1)  91.9
C-H   NC(=O)c1[c][nH]c(Cc2ccccc2)n1 + hydrogen atom ([H])    122.0
N-H   NC(=O)C1=C[N]C(Cc2ccccc2)=N1 + hydrogen atom ([H])     96.2
C-H   NC(=O)c1c[nH]c([CH]c2ccccc2)n1 + hydrogen atom ([H])   83.0
C-H   NC(=O)c1c[nH]c(Cc2[c]cccc2)n1 + hydrogen atom ([H])    112.7
C-H   NC(=O)c1c[nH]c(Cc2c[c]ccc2)n1 + hydrogen atom ([H])    112.8
C-H   NC(=O)c1c[nH]c(Cc2cc[c]cc2)n1 + hydrogen atom ([H])    113.1

**COP(=O)(OC)OC[Si](C)(C)C**

bond  radicals formed                                     bond dissociation enthalpy (kcal/mol)
C-O   methyl radical ([CH3]) + COP([O])(=O)OC[Si](C)(C)C  89.6
O-P   methoxy radical (C[O]) + CO[P](=O)OC[Si](C)(C)C     112.3
O-P   CO[P](=O)OC + C[Si](C)(C)C[O]                       103.8
C-O   COP([O])(=O)OC + [CH2][Si](C)(C)C                   86.4
C-Si  [CH2]OP(=O)(OC)OC + C[Si](C)C                       87.9
C-Si  COP(=O)(OC)OC[Si](C)C + methyl radical ([CH3])      92.9
C-H   [CH2]OP(=O)(OC)OC[Si](C)(C)C + hydrogen atom ([H])  99.7
C-H   COP(=O)(OC)O[CH][Si](C)(C)C + hydrogen atom ([H])   94.3
C-H   [CH2][Si](C)(C)COP(=O)(OC)OC + hydrogen atom ([H])  101.1

**CP(C)C=CC(N)=O**

bond  radicals formed                           bond dissociation enthalpy (kcal/mol)
C-P   methyl radical ([CH3]) + C[P]C=CC(N)=O    68.9
C-P   C[P]C + [CH]=CC(N)=O                      84.3
C-C   [CH]=CP(C)C + N[C]=O                      97.6
C-N   CP(C)C=C[C]=O + amino radical ([NH2])     97.4
C-H   [CH2]P(C)C=CC(N)=O + hydrogen atom ([H])  98.1
C-H   CP(C)[C]=CC(N)=O + hydrogen atom ([H])    101.0
C-H   CP(C)C=[C]C(N)=O + hydrogen atom ([H])    107.3
N-H   CP(C)C=CC([NH])=O + hydrogen atom ([H])   110.6